# Computed isomers (gas phase, 298.15 K)

## C10H16O2 (±0.9 kJ/mol)

isomer	ΔH relative to the lowest isomer listed (kJ/mol)
C=C(CO/C=C\CO)C1CCC1	0
C=C(CO/C=C/CO)C1CCC1	0

## C8H12S (±1.7 kJ/mol)

isomer	ΔH relative to the lowest isomer listed (kJ/mol)
CC(C)Cc1cccs1	0
C=C(C)/C=C/C(=C)SC	137
C#C[C@@H]1CCCC[C@H]1S	137
C=CCS/C=C/C(=C)C	155
CS/C=C/C=C/C1CC1	184
C#CC[C@@H]1CC[C@H]1SC	242

## C16H29N (±1.1 kJ/mol)

isomer	ΔH relative to the lowest isomer listed (kJ/mol)
C1CCC(CN[C@@]23CCCC[C@@H]2CCC3)CC1	0
C1CCC(CN[C@@]23CCCC[C@H]2CCC3)CC1	28

## C7H14O3S2 (±0.9 kJ/mol)

isomer	ΔH relative to the lowest isomer listed (kJ/mol)
C[C@@H](O[C@@H]1CCCS1)S(C)(=O)=O	0
C[C@@H](O[C@H]1CCCS1)S(C)(=O)=O	7

## C7H10N2O (±1.9 kJ/mol)

isomer	ΔH relative to the lowest isomer listed (kJ/mol)
CC(C)c1ccnc(O)n1	0
CCc1ccnc(CO)n1	49
CCc1nccc(CO)n1	51
CCc1nccc(OC)n1	52
CCc1cc(OC)ncn1	53
C=Cc1nc(N(C)C)co1	168

## C11H11NO3S (±1.1 kJ/mol)

isomer	ΔH relative to the lowest isomer listed (kJ/mol)
C=C[C@@H](O)S/C=C/c1ccc([N+](=O)[O-])cc1	0
C=C[C@@H](O)S/C=C\c1ccc([N+](=O)[O-])cc1	2